Geometry and vibrations (calculated, gas phase, Å, at the energy minimum):

C[C@@H]1SC[C@@]2(Cl)NCC[C@]23COC[C@@]13[Si](C)(C)C, C13H24ClNOSSi:

42
C13H24ClNOSSi
C 0.9705 1.3021 2.5041
C -0.0797 1.2064 1.4041
S -1.6267 0.4671 2.0730
C -2.0174 -0.8347 0.8790
C -2.0602 -0.3278 -0.5540
Cl -2.1696 -1.8714 -1.5997
N -3.2019 0.4846 -0.7924
C -2.8482 1.5543 -1.7092
C -1.4872 1.9316 -1.1552
C -0.8298 0.5373 -0.9310
C -0.0693 0.2357 -2.2225
O 1.1927 0.9006 -2.0623
C 1.3007 1.3992 -0.7288
C 0.3489 0.5230 0.1012
Si 1.3431 -1.1422 0.4193
C 3.1436 -0.6864 0.7005
C 1.3914 -2.3559 -1.0015
C 0.7922 -2.1215 1.9327
H 0.5561 1.8341 3.3599
H 1.3049 0.3275 2.8511
H 1.8359 1.8643 2.1481
H -0.3532 2.2335 1.1557
H -1.3305 -1.6687 0.9714
H -3.0109 -1.1817 1.1627
H -4.0307 -0.0443 -1.0154
H -2.7802 1.2240 -2.7531
H -3.5712 2.3647 -1.6457
H -1.6425 2.4713 -0.2241
H -0.9006 2.5438 -1.8368
H 0.0962 -0.8246 -2.3784
H -0.5715 0.6420 -3.1011
H 2.3463 1.3520 -0.4402
H 0.9841 2.4484 -0.6843
H 3.3017 0.0712 1.4667
H 3.6229 -0.3511 -0.2196
H 3.6611 -1.5932 1.0216
H 2.0088 -3.1943 -0.6674
H 0.4143 -2.7510 -1.2731
H 1.8631 -1.9286 -1.8861
H 0.2340 -3.0101 1.6331
H 0.1828 -1.5641 2.6416
H 1.6861 -2.4669 2.4564

Harmonic vibrations (cm^-1): 47, 87, 118, 131, 149, 172, 175, 184, 200, 208, 212, 225, 236, 238, 259, 262, 267, 284, 291, 299, 316, 334, 342, 366, 387, 402, 422, 458, 516, 538, 576, 626, 651, 684, 689, 700, 702, 712, 717, 739, 767, 787, 791, 808, 859, 864, 876, 882, 896, 936, 943, 969, 996, 1017, 1018, 1046, 1069, 1081, 1088, 1100, 1116, 1152, 1155, 1168, 1195, 1205, 1222, 1245, 1255, 1263, 1270, 1280, 1285, 1290, 1292, 1300, 1337, 1360, 1371, 1391, 1398, 1416, 1454, 1464, 1469, 1474, 1475, 1476, 1481, 1488, 1489, 1502, 1508, 1529, 1545, 1550, 2987, 2988, 3024, 3026, 3029, 3034, 3039, 3063, 3080, 3082, 3099, 3103, 3105, 3105, 3106, 3127, 3129, 3136, 3140, 3140, 3142, 3157, 3164, 3586
Zero-point energy: 940.1 kJ/mol
Entropy at 298.15 K (vibrations below 60 cm^-1 counted as 60): 577.5 J/(mol K)
Rotational constants (GHz): 0.444, 0.327, 0.303

NC(=O)[C@@H]1O[C@H]1S, C3H5NO2S:

12
C3H5NO2S
N 0.2579 -1.9162 0.4151
C 0.8639 -1.0617 -0.4424
O 1.4866 -1.3910 -1.4307
C 0.6693 0.3893 -0.1080
O 0.0418 0.6954 1.1407
C -0.6810 0.9554 -0.0618
S -0.9014 2.6370 -0.5756
H -0.0770 -1.5680 1.2953
H 0.4167 -2.8989 0.2901
H 1.4938 1.0312 -0.3907
H -1.5245 0.2959 -0.2208
H -2.0459 2.8317 0.0887

Harmonic vibrations (cm^-1): 81, 144, 191, 239, 283, 375, 404, 488, 560, 603, 703, 811, 850, 871, 922, 996, 1102, 1116, 1133, 1250, 1299, 1377, 1446, 1611, 1783, 2706, 3162, 3177, 3595, 3734
Zero-point energy: 221.4 kJ/mol
Entropy at 298.15 K (vibrations below 60 cm^-1 counted as 60): 358.4 J/(mol K)
Rotational constants (GHz): 5.388, 1.199, 1.062